Effects of one substituent (computed, gas phase, 298.15 K, machine-learned potential, ±0.5 kcal/mol)

**Addition of bromine to the C=C bond with BrBr**

substituent,molecule,product,reaction enthalpy (kcal/mol)
dihydroxyboryl,CP(C)C1=CC(B(O)O)C1,CP(C)C1(Br)CC(B(O)O)C1Br,-34.5
4-chlorophenyl,CP(C)C1=CC(c2ccc(Cl)cc2)C1,CP(C)C1(Br)CC(c2ccc(Cl)cc2)C1Br,-34.0
dimethylphosphino,CP(C)C1=CC(P(C)C)C1,CP(C)C1CC(Br)(P(C)C)C1Br,-33.9
H,CP(C)C1=CCC1,CP(C)C1(Br)CCC1Br,-33.8
silyl,CP(C)C1=CC([SiH3])C1,CP(C)C1(Br)CC([SiH3])C1Br,-33.0
methylsulfonyl,CP(C)C1=CC(S(C)(=O)=O)C1,CP(C)C1(Br)CC(S(C)(=O)=O)C1Br,-32.8
formyl,CP(C)C1=CC(C=O)C1,CP(C)C1(Br)CC(C=O)C1Br,-32.0

**Bond dissociation enthalpy**

substituent,molecule,product,bond dissociation enthalpy (kcal/mol)
cyclobutyl,CCCNC(=O)C(N)C1CCC1,CCC[NH] + NC([C]=O)C1CCC1,98.0
ethyl,CCCNC(=O)C(N)CC,CCC[NH] + CCC(N)[C]=O,98.1
vinyl,C=CC(N)C(=O)NCCC,C=CC(N)[C]=O + CCC[NH],98.3
methoxycarbonyl,CCCNC(=O)C(N)C(=O)OC,CCC[NH] + COC(=O)C(N)[C]=O,99.0
fluoro,CCCNC(=O)C(N)F,CCC[NH] + NC(F)[C]=O,99.1
cyclopropyl,CCCNC(=O)C(N)C1CC1,CCC[NH] + NC([C]=O)C1CC1,99.1
phenyl,CCCNC(=O)C(N)c1ccccc1,CCC[NH] + NC([C]=O)c1ccccc1,99.2
ethynyl,C#CC(N)C(=O)NCCC,C#CC(N)[C]=O + CCC[NH],99.3
trifluoromethyl,CCCNC(=O)C(N)C(F)(F)F,CCC[NH] + NC([C]=O)C(F)(F)F,99.6
methylthio,CCCNC(=O)C(N)SC,CCC[NH] + CSC(N)[C]=O,99.7
mercapto,CCCNC(=O)C(N)S,CCC[NH] + NC(S)[C]=O,99.8
hydroxymethyl,CCCNC(=O)C(N)CO,CCC[NH] + NC([C]=O)CO,100.0
amino,CCCNC(=O)C(N)N,CCC[NH] + NC(N)[C]=O,100.0
dimethylamino,CCCNC(=O)C(N)N(C)C,CCC[NH] + CN(C)C(N)[C]=O,100.7
nitro,CCCNC(=O)C(N)[N+](=O)[O-],CCC[NH] + NC([C]=O)[N+](=O)[O-],102.1
methylsulfonyl,CCCNC(=O)C(N)S(C)(=O)=O,CCC[NH] + CS(=O)(=O)C(N)[C]=O,103.5
hydroxy,CCCNC(=O)C(N)O,CCC[NH] + NC(O)[C]=O,103.6
acetamido,CCCNC(=O)C(N)NC(C)=O,CCC[NH] + CC(=O)NC(N)[C]=O,104.4
carboxy,CCCNC(=O)C(N)C(=O)O,CCC[NH] + NC([C]=O)C(=O)O,104.8
carbamoyl,CCCNC(=O)C(N)C(N)=O,CCC[NH] + NC(=O)C(N)[C]=O,105.2

**Proton affinity**

substituent,molecule,product,proton affinity (kcal/mol)
trifluoromethyl,O=C(CO)OCC(F)(F)F,O=C(CO)[OH+]CC(F)(F)F,172.4
fluoro,O=C(CO)OCF,O=C(CO)[OH+]CF,173.6
hydroxy,O=C(CO)OCO,O=C(CO)[OH+]CO,178.6
mercapto,O=C(CO)OCS,O=C(CO)[OH+]CS,179.3
ethynyl,C#CCOC(=O)CO,C#CC[OH+]C(=O)CO,180.1
formyl,O=CCOC(=O)CO,O=CC[OH+]C(=O)CO,181.3
carboxy,O=C(O)COC(=O)CO,O=C(O)C[OH+]C(=O)CO,181.5
methyl,CCOC(=O)CO,CC[OH+]C(=O)CO,182.4
vinyl,C=CCOC(=O)CO,C=CC[OH+]C(=O)CO,183.8
methylthio,CSCOC(=O)CO,CSC[OH+]C(=O)CO,183.8
ethyl,CCCOC(=O)CO,CCC[OH+]C(=O)CO,184.2
acetoxy,CC(=O)OCOC(=O)CO,CC(=O)OC[OH+]C(=O)CO,185.1
isopropyl,CC(C)COC(=O)CO,CC(C)C[OH+]C(=O)CO,185.1
methoxycarbonyl,COC(=O)COC(=O)CO,COC(=O)C[OH+]C(=O)CO,185.3
tert-butyl,CC(C)(C)COC(=O)CO,CC(C)(C)C[OH+]C(=O)CO,185.4
cyclobutyl,O=C(CO)OCC1CCC1,O=C(CO)[OH+]CC1CCC1,185.8
cyclopropyl,O=C(CO)OCC1CC1,O=C(CO)[OH+]CC1CC1,186.1
phenyl,O=C(CO)OCc1ccccc1,O=C(CO)[OH+]Cc1ccccc1,187.0
4-methylphenyl,Cc1ccc(COC(=O)CO)cc1,Cc1ccc(C[OH+]C(=O)CO)cc1,188.8
benzyl,O=C(CO)OCCc1ccccc1,O=C(CO)[OH+]CCc1ccccc1,190.3